**Bonds broken and formed, calculated (gas phase, 298.15 K, bond dissociation enthalpies in kcal/mol, ±0.6 kcal/mol)**

CN(C)c1cccc(C(N)=O)n1 + hydrogen peroxide (OO) -> CN(C)c1cccc(C(=O)O)n1 + hydroxylamine (NO): ΔH -22.2 kcal/mol
  broken: C-N in CN(C)c1cccc(C(N)=O)n1 103.8, O-O in hydrogen peroxide (OO) 50.1
  formed: C-O in CN(C)c1cccc(C(=O)O)n1 112.5, N-O in hydroxylamine (NO) 63.6

COC(CC(C)C)=NCc1ccco1 + hydrogen bromide (Br) -> CC(C)CBr + COC=NCc1ccco1: ΔH 8.0 kcal/mol
  broken: C-C in COC(CC(C)C)=NCc1ccco1 95.6, Br-H in hydrogen bromide (Br) 87.2
  formed: C-Br in CC(C)CBr 71.8, C-H in COC=NCc1ccco1 103.0

NC(=O)c1cccc(C=COc2ccccc2)c1 + hydrogen chloride (Cl) -> NC(=O)c1cccc(Cl)c1 + C=COc1ccccc1: ΔH 12.4 kcal/mol
  broken: C-C in NC(=O)c1cccc(C=COc2ccccc2)c1 120.4, Cl-H in hydrogen chloride (Cl) 103.0
  formed: C-Cl in NC(=O)c1cccc(Cl)c1 96.7, C-H in C=COc1ccccc1 114.3